# Heats of reaction, computed (isolated molecules, 298.15 K, ±3 kJ/mol)

reaction	type	heat of reaction (kJ/mol)
FC(F)n1nnc(Cl)n1 + chlorine, ClCl ⇌ FC(F)(Cl)n1nnc(Cl)n1 + hydrogen chloride, Cl	chlorination of a saturated carbon	-94
FC(F)n1nnnc1Cl + chlorine, ClCl ⇌ FC(F)(Cl)n1nnnc1Cl + hydrogen chloride, Cl	chlorination of a saturated carbon	-92
FC1(Br)CCC1 + chlorine, ClCl ⇌ FC1(Br)CC(Cl)C1 + hydrogen chloride, Cl	chlorination of a saturated carbon	-123
FC1(NCn2ccnc2)CCCCN1 + chlorine, ClCl ⇌ FC1(NCn2cncc2Cl)CCCCN1 + hydrogen chloride, Cl	chlorination of the aromatic ring	-114